## Conformers, computed (gas phase, atoms numbered as in the SMILES, hydrogens last, ±0.1 kcal/mol)

### CC(C)(C)N1CCC([N+](=O)[O-])CC1

conformer	shape	relative energy (kcal/mol)
1	C1-C2-N5-C6 58°; C7-C8-N9-O10 -61°; C2 on N5 equatorial; N9 on C8 equatorial	0.00
2	C1-C2-N5-C6 60°; C7-C8-N9-O10 -133°; C2 on N5 equatorial; N9 on C8 axial	0.54
3	C1-C2-N5-C6 -175°; C7-C8-N9-O10 25°; C2 on N5 equatorial; N9 on C8 axial	0.56
4	C1-C2-N5-C6 -68°; C7-C8-N9-O10 -60°	4.71

### CC(C)(C)N1CCC(c2ccccc2)CC1

conformer	shape	relative energy (kcal/mol)
1	C1-C2-N5-C6 59°; C7-C8-C9-C10 118°; C2 on N5 equatorial; C9 on C8 equatorial	0.00
2	C1-C2-N5-C6 65°; C7-C8-C9-C10 178°; C2 on N5 equatorial; C9 on C8 axial	2.76
3	C1-C2-N5-C6 -60°; C7-C8-C9-C10 113°; C2 on N5 equatorial; C9 on C8 axial	4.27
4	C1-C2-N5-C6 175°; C7-C8-C9-C10 -62°	5.31

### CC(C)C1CCN(C(C)C)CC1

conformer	shape	relative energy (kcal/mol)
1	C1-C2-C4-C5 -57°; C6-N7-C8-C9 54°; C2 on C4 equatorial; C8 on N7 equatorial	0.00
2	C1-C2-C4-C5 -169°; C6-N7-C8-C9 55°; C2 on C4 equatorial; C8 on N7 equatorial	0.32
3	C1-C2-C4-C5 -58°; C6-N7-C8-C9 -59°; C2 on C4 equatorial; C8 on N7 equatorial	0.47
4	C1-C2-C4-C5 -59°; C6-N7-C8-C9 177°	5.80
5	C1-C2-C4-C5 74°; C6-N7-C8-C9 77°	6.12